Bond dissociation enthalpies (calculated, gas phase, 298.15 K, some bonds left out, ±2 kJ/mol):

**NCC1CN(Br)CCO1**

bond  radicals formed            bond dissociation enthalpy (kJ/mol)
Br-N  NCC1C[N]CCO1 + [Br]        200.7
C-C   [CH2]N + BrN1C[CH]OCC1     345.9
C-N   [NH2] + [CH2]C1CN(Br)CCO1  364.9
C-H   N[CH]C1CN(Br)CCO1 + [H]    384.4
C-H   NC[C]1CN(Br)CCO1 + [H]     404.6
C-H   NCC1CN(Br)C[CH]O1 + [H]    407.5
N-H   [NH]CC1CN(Br)CCO1 + [H]    419.8

**NCC1CN(C(F)(F)F)CCO1**

bond  radicals formed                  bond dissociation enthalpy (kJ/mol)
C-C   [CH2]N + FC(F)(F)N1C[CH]OCC1     347.2
C-N   [NH2] + [CH2]C1CN(C(F)(F)F)CCO1  364.9
C-H   N[CH]C1CN(C(F)(F)F)CCO1 + [H]    384.5
C-H   NCC1[CH]N(C(F)(F)F)CCO1 + [H]    402.6
C-H   NCC1CN(C(F)(F)F)[CH]CO1 + [H]    403.0
C-N   NCC1C[N]CCO1 + F[C](F)F          403.9
C-H   NC[C]1CN(C(F)(F)F)CCO1 + [H]     406.0
C-H   NCC1CN(C(F)(F)F)C[CH]O1 + [H]    409.2
N-H   [NH]CC1CN(C(F)(F)F)CCO1 + [H]    419.1
C-F   NCC1CN([C](F)F)CCO1 + [F]        524.2

**NCC1CN(C(N)=O)CCO1**

bond  radicals formed                bond dissociation enthalpy (kJ/mol)
C-C   [CH2]N + NC(=O)N1C[CH]OCC1     344.7
C-N   [NH2] + [CH2]C1CN(C(N)=O)CCO1  364.6
C-N   NCC1C[N]CCO1 + N[C]=O          370.3
C-H   N[CH]C1CN(C(N)=O)CCO1 + [H]    384.2
C-H   NCC1[CH]N(C(N)=O)CCO1 + [H]    387.0
C-H   NCC1CN(C(N)=O)[CH]CO1 + [H]    387.2
C-N   NCC1CN([C]=O)CCO1 + [NH2]      396.6
C-H   NC[C]1CN(C(N)=O)CCO1 + [H]     404.2
C-H   NCC1CN(C(N)=O)C[CH]O1 + [H]    410.2
N-H   [NH]CC1CN(C(N)=O)CCO1 + [H]    421.6
N-H   [NH]C(=O)N1CCOC(CN)C1 + [H]    446.2

**NCC1CN(C2CC2)CCO1**

bond  radicals formed               bond dissociation enthalpy (kJ/mol)
C-C   [CH2]N + [CH]1CN(C2CC2)CCO1   345.5
C-N   [NH2] + [CH2]C1CN(C2CC2)CCO1  364.7
C-N   NCC1C[N]CCO1 + [CH]1CC1       383.1
C-H   N[CH]C1CN(C2CC2)CCO1 + [H]    385.3
C-H   NCC1[CH]N(C2CC2)CCO1 + [H]    390.5
C-H   NCC1CN(C2CC2)[CH]CO1 + [H]    394.4
C-H   NC[C]1CN(C2CC2)CCO1 + [H]     403.7
C-H   NCC1CN(C2CC2)C[CH]O1 + [H]    407.0
C-H   NCC1CN([C]2CC2)CCO1 + [H]     418.0
N-H   [NH]CC1CN(C2CC2)CCO1 + [H]    420.0
C-H   NCC1CN(C2[CH]C2)CCO1 + [H]    458.3

**NCC1CN(CO)CCO1**

bond  radicals formed            bond dissociation enthalpy (kJ/mol)
C-N   NCC1C[N]CCO1 + [CH2]O      339.7
C-C   [CH2]N + OCN1C[CH]OCC1     341.9
C-N   [NH2] + [CH2]C1CN(CO)CCO1  361.4
C-O   [CH2]N1CCOC(CN)C1 + [OH]   376.4
C-H   N[CH]C1CN(CO)CCO1 + [H]    382.0
C-H   NCC1[CH]N(CO)CCO1 + [H]    383.5
C-H   NCC1CN(CO)[CH]CO1 + [H]    384.3
C-H   NCC1CN([CH]O)CCO1 + [H]    390.3
C-H   NC[C]1CN(CO)CCO1 + [H]     401.6
C-H   NCC1CN(CO)C[CH]O1 + [H]    408.9
N-H   [NH]CC1CN(CO)CCO1 + [H]    417.4
O-H   NCC1CN(C[O])CCO1 + [H]     436.4

**NCC1CN(F)CCO1**

bond  radicals formed           bond dissociation enthalpy (kJ/mol)
F-N   NCC1C[N]CCO1 + [F]        297.1
C-C   [CH2]N + FN1C[CH]OCC1     344.9
C-N   [NH2] + [CH2]C1CN(F)CCO1  364.5
C-H   N[CH]C1CN(F)CCO1 + [H]    384.7
C-H   NC[C]1CN(F)CCO1 + [H]     403.9
C-H   NCC1CN(F)C[CH]O1 + [H]    411.0
N-H   [NH]CC1CN(F)CCO1 + [H]    421.9